Computed reaction energies (gas phase, 298.15 K, ±0.8 kcal/mol):

reaction	type	reaction enthalpy (kcal/mol)
NC(=O)C(N)C(=O)OCC(F)(F)F + C → CCOC(=O)C(N)C(N)=O + FC(F)F	exchange of groups with methane	3.6
NC(=O)C(N)C(=O)OCC(F)(F)F + ClCl → NC(=O)C(N)(Cl)C(=O)OCC(F)(F)F + Cl	chlorination of a saturated carbon	-25.6
NC(=O)C(N)C(=O)OCC(F)(F)F + O → N + NC(C(=O)O)C(=O)OCC(F)(F)F	hydrolysis of the C(=O)-N bond	3.9
NC(=O)C(N)C(=O)OCC(F)(F)F + O → NC(=O)C(N)C(=O)O + OCC(F)(F)F	hydrolysis of the C(=O)-O bond	-2.4
CN(C)COC(=O)c1cccc(O)c1 + ClCl → CN(CCl)COC(=O)c1cccc(O)c1 + Cl	chlorination of a saturated carbon	-32.1
CN(C)COC(=O)c1cccc(O)c1 + O → CN(C)CO + O=C(O)c1cccc(O)c1	hydrolysis of the C(=O)-O bond	4.5
CN(C)COC(=O)c1cccc(O)c1 + ClCl → CN(C)COC(=O)c1cccc(O)c1Cl + Cl	chlorination of the aromatic ring	-25.8
CN(C)COC(=O)c1cccc(O)c1 + O[N+](=O)[O-] → CN(C)COC(=O)c1cccc(O)c1[N+](=O)[O-] + O	nitration of the aromatic ring with nitric acid	-26.8
CC(C)(C)C1CCCO1 + ClCl → CC(C)(C)C1(Cl)CCCO1 + Cl	chlorination of a saturated carbon	-35.6
CC(C)(C)C1CCCO1 + ClCl → CC(C)(C)C1CC(Cl)CO1 + Cl	chlorination of a saturated carbon	-30.5
CC(C)(C)C1CCCO1 + C → CC + CC(C)C1CCCO1	exchange of groups with methane	4.7